Bond strengths, calculated (gas phase, 298.15 K, from a machine-learned potential, ±2 kJ/mol)

**CC#CCOB(O)O**

{"bond": "C-O", "radicals_formed": "[CH2]C#CC + [O]B(O)O", "bond_dissociation_enthalpy_kj_per_mol": 345.2}
{"bond": "C-H", "radicals_formed": "CC#C[CH]OB(O)O + [H] (hydrogen atom)", "bond_dissociation_enthalpy_kj_per_mol": 358.8}
{"bond": "C-H", "radicals_formed": "[CH2]C#CCOB(O)O + [H] (hydrogen atom)", "bond_dissociation_enthalpy_kj_per_mol": 381.1}
{"bond": "O-H", "radicals_formed": "CC#CCOB([O])O + [H] (hydrogen atom)", "bond_dissociation_enthalpy_kj_per_mol": 500.2}
{"bond": "C-C", "radicals_formed": "[C]#CC + [CH2]OB(O)O", "bond_dissociation_enthalpy_kj_per_mol": 501.1}
{"bond": "C-C", "radicals_formed": "[CH3] (methyl radical) + [C]#CCOB(O)O", "bond_dissociation_enthalpy_kj_per_mol": 527.0}
{"bond": "B-O", "radicals_formed": "CC#CC[O] + O[B]O", "bond_dissociation_enthalpy_kj_per_mol": 569.0}
{"bond": "B-O", "radicals_formed": "CC#CCO[B]O + [OH] (hydroxyl radical)", "bond_dissociation_enthalpy_kj_per_mol": 630.3}

**CC(=O)CCOB(O)O**

{"bond": "C-C", "radicals_formed": "[CH2]C(C)=O + [CH2]OB(O)O", "bond_dissociation_enthalpy_kj_per_mol": 347.2}
{"bond": "C-C", "radicals_formed": "C[C]=O (acetyl radical) + [CH2]COB(O)O", "bond_dissociation_enthalpy_kj_per_mol": 354.3}
{"bond": "C-C", "radicals_formed": "[CH3] (methyl radical) + O=[C]CCOB(O)O", "bond_dissociation_enthalpy_kj_per_mol": 356.7}
{"bond": "C-H", "radicals_formed": "CC(=O)[CH]COB(O)O + [H] (hydrogen atom)", "bond_dissociation_enthalpy_kj_per_mol": 392.9}
{"bond": "C-H", "radicals_formed": "[CH2]C(=O)CCOB(O)O + [H] (hydrogen atom)", "bond_dissociation_enthalpy_kj_per_mol": 403.9}
{"bond": "C-H", "radicals_formed": "CC(=O)C[CH]OB(O)O + [H] (hydrogen atom)", "bond_dissociation_enthalpy_kj_per_mol": 404.8}
{"bond": "C-O", "radicals_formed": "[CH2]CC(C)=O + [O]B(O)O", "bond_dissociation_enthalpy_kj_per_mol": 406.4}
{"bond": "O-H", "radicals_formed": "CC(=O)CCOB([O])O + [H] (hydrogen atom)", "bond_dissociation_enthalpy_kj_per_mol": 496.1}
{"bond": "B-O", "radicals_formed": "CC(=O)CC[O] + O[B]O", "bond_dissociation_enthalpy_kj_per_mol": 571.9}
{"bond": "B-O", "radicals_formed": "CC(=O)CCO[B]O + [OH] (hydroxyl radical)", "bond_dissociation_enthalpy_kj_per_mol": 621.4}

**CC(=O)COB(O)O**

{"bond": "C-C", "radicals_formed": "C[C]=O (acetyl radical) + [CH2]OB(O)O", "bond_dissociation_enthalpy_kj_per_mol": 336.2}
{"bond": "C-C", "radicals_formed": "[CH3] (methyl radical) + O=[C]COB(O)O", "bond_dissociation_enthalpy_kj_per_mol": 353.9}
{"bond": "C-H", "radicals_formed": "CC(=O)[CH]OB(O)O + [H] (hydrogen atom)", "bond_dissociation_enthalpy_kj_per_mol": 354.8}
{"bond": "C-O", "radicals_formed": "[CH2]C(C)=O + [O]B(O)O", "bond_dissociation_enthalpy_kj_per_mol": 374.8}
{"bond": "C-H", "radicals_formed": "[CH2]C(=O)COB(O)O + [H] (hydrogen atom)", "bond_dissociation_enthalpy_kj_per_mol": 402.3}
{"bond": "O-H", "radicals_formed": "CC(=O)COB([O])O + [H] (hydrogen atom)", "bond_dissociation_enthalpy_kj_per_mol": 503.3}
{"bond": "B-O", "radicals_formed": "CC(=O)C[O] + O[B]O", "bond_dissociation_enthalpy_kj_per_mol": 565.5}
{"bond": "B-O", "radicals_formed": "CC(=O)CO[B]O + [OH] (hydroxyl radical)", "bond_dissociation_enthalpy_kj_per_mol": 633.6}

**CC(=O)NCOB(O)O**

{"bond": "C-C", "radicals_formed": "[CH3] (methyl radical) + O=[C]NCOB(O)O", "bond_dissociation_enthalpy_kj_per_mol": 378.8}
{"bond": "C-O", "radicals_formed": "[CH2]NC(C)=O + [O]B(O)O", "bond_dissociation_enthalpy_kj_per_mol": 400.0}
{"bond": "C-H", "radicals_formed": "[CH2]C(=O)NCOB(O)O + [H] (hydrogen atom)", "bond_dissociation_enthalpy_kj_per_mol": 412.8}
{"bond": "C-N", "radicals_formed": "C[C]=O (acetyl radical) + [NH]COB(O)O", "bond_dissociation_enthalpy_kj_per_mol": 413.2}
{"bond": "C-N", "radicals_formed": "CC([NH])=O + [CH2]OB(O)O", "bond_dissociation_enthalpy_kj_per_mol": 414.8}
{"bond": "C-H", "radicals_formed": "CC(=O)N[CH]OB(O)O + [H] (hydrogen atom)", "bond_dissociation_enthalpy_kj_per_mol": 416.5}
{"bond": "N-H", "radicals_formed": "CC(=O)[N]COB(O)O + [H] (hydrogen atom)", "bond_dissociation_enthalpy_kj_per_mol": 468.0}
{"bond": "O-H", "radicals_formed": "CC(=O)NCOB([O])O + [H] (hydrogen atom)", "bond_dissociation_enthalpy_kj_per_mol": 497.4}
{"bond": "B-O", "radicals_formed": "CC(=O)NC[O] + O[B]O", "bond_dissociation_enthalpy_kj_per_mol": 579.2}
{"bond": "B-O", "radicals_formed": "CC(=O)NCO[B]O + [OH] (hydroxyl radical)", "bond_dissociation_enthalpy_kj_per_mol": 635.6}